# Calculated bond strengths of C#CC(C=C)OC=N (gas phase, 298.15 K, ±1.9 kJ/mol)

{"bond": "C-O", "radicals_formed": "C#C[CH]C=C + N=C[O]", "bond_dissociation_enthalpy_kj_per_mol": 238.5}
{"bond": "C-H", "radicals_formed": "C#C[C](C=C)OC=N + [H]", "bond_dissociation_enthalpy_kj_per_mol": 330.0}
{"bond": "C-C", "radicals_formed": "C#C[CH]OC=N + [CH]=C", "bond_dissociation_enthalpy_kj_per_mol": 365.9}
{"bond": "C-O", "radicals_formed": "C#CC([O])C=C + [CH]=N", "bond_dissociation_enthalpy_kj_per_mol": 413.3}
{"bond": "N-H", "radicals_formed": "C#CC(C=C)OC=[N] + [H]", "bond_dissociation_enthalpy_kj_per_mol": 416.4}
{"bond": "C-H", "radicals_formed": "C#CC(C=C)O[C]=N + [H]", "bond_dissociation_enthalpy_kj_per_mol": 422.7}
{"bond": "C-C", "radicals_formed": "[C]#C + C=C[CH]OC=N", "bond_dissociation_enthalpy_kj_per_mol": 439.6}
{"bond": "C-H", "radicals_formed": "C#CC([C]=C)OC=N + [H]", "bond_dissociation_enthalpy_kj_per_mol": 462.8}
{"bond": "C-H", "radicals_formed": "[CH]=CC(C#C)OC=N + [H]", "bond_dissociation_enthalpy_kj_per_mol": 469.2}
{"bond": "C-H", "radicals_formed": "[C]#CC(C=C)OC=N + [H]", "bond_dissociation_enthalpy_kj_per_mol": 558.1}